# Conformers, computed (isolated molecules, atoms numbered as in the SMILES, hydrogens last, ±0.004 eV)

## CS(=O)(=O)[C@@H]1CCC[C@H]2CNCN(C(F)(F)F)C[C@@H]2C1

conformer: shape, relative energy (eV)
- 1: C1-S2-C5-C6 -173°; C12-N13-C14-F15 49°, 0.000
- 2: C1-S2-C5-C6 -67°; C12-N13-C14-F15 -72°, 0.001
- 3: C1-S2-C5-C6 -175°; C12-N13-C14-F15 -175°, 0.012
- 4: C1-S2-C5-C6 -67°; C12-N13-C14-F15 -174°, 0.013
- 5: C1-S2-C5-C6 -166°; C12-N13-C14-F15 -46°, 0.055

## Cc1cc(N[C@@H](N)[N+](=O)[O-])c2nnc3nccnc3c2c1

- 1: C3-C4-N5-C6 -12°; C4-N5-C6-N7 -178°; N5-C6-N7-H28 66°; N5-C6-N8-O9 -51°, 0.000
- 2: C3-C4-N5-C6 -26°; C4-N5-C6-N7 84°; N5-C6-N7-H28 50°; N5-C6-N8-O9 -164°, 0.063
- 3: C3-C4-N5-C6 -14°; C4-N5-C6-N7 -180°; N5-C6-N7-H28 -66°; N5-C6-N8-O9 -57°, 0.065
- 4: C3-C4-N5-C6 -14°; C4-N5-C6-N7 176°; N5-C6-N7-H28 -179°; N5-C6-N8-O9 -13°, 0.066

## CC(=O)[C@@H]1C=C1C(C)C

- 1: C1-C2-C4-C5 -153°; C5-C6-C7-C8 1°, 0.000
- 2: C1-C2-C4-C5 28°; C5-C6-C7-C8 124°, 0.005
- 3: C1-C2-C4-C5 -153°; C5-C6-C7-C8 122°, 0.010
- 4: C1-C2-C4-C5 22°; C5-C6-C7-C8 113°, 0.011
- 5: C1-C2-C4-C5 -148°; C5-C6-C7-C8 1°, 0.014

## CN(C(N)=O)[C@@H]1C[C@@H]2[C@@H](S)C[C@H](C(F)(F)F)[C@@]21S

- 1: C1-N2-C3-N4 13°; N2-C3-N4-H22 35°; C1-N2-C6-C7 -7°; C8-C9-S10-H29 44°; C11-C12-C13-F14 70°, 0.000
- 2: C1-N2-C3-N4 -175°; N2-C3-N4-H22 -35°; C1-N2-C6-C7 4°; C8-C9-S10-H29 37°; C11-C12-C13-F14 75°, 0.000
- 3: C1-N2-C3-N4 -176°; N2-C3-N4-H22 -35°; C1-N2-C6-C7 6°; C8-C9-S10-H29 179°; C11-C12-C13-F14 -166°, 0.014
- 4: C1-N2-C3-N4 2°; N2-C3-N4-H22 -32°; C1-N2-C6-C7 7°; C8-C9-S10-H29 42°; C11-C12-C13-F14 73°, 0.021
- 5: C1-N2-C3-N4 -176°; N2-C3-N4-H22 -35°; C1-N2-C6-C7 5°; C8-C9-S10-H29 -51°; C11-C12-C13-F14 -43°, 0.035

## CN(C(N)=O)[C@@H]1C[C@@H]2[C@@H](S)C[C@H](C(F)(F)F)[C@]21S

- 1: C1-N2-C3-N4 -178°; N2-C3-N4-H22 -39°; C1-N2-C6-C7 4°; C8-C9-S10-H29 -71°; C11-C12-C13-F14 -47°, 0.000
- 2: C1-N2-C3-N4 -178°; N2-C3-N4-H22 -38°; C1-N2-C6-C7 4°; C8-C9-S10-H29 176°; C11-C12-C13-F14 -168°, 0.009
- 3: C1-N2-C3-N4 -178°; N2-C3-N4-H22 -170°; C1-N2-C6-C7 5°; C8-C9-S10-H29 55°; C11-C12-C13-F14 -169°, 0.015
- 4: C1-N2-C3-N4 1°; N2-C3-N4-H22 29°; C1-N2-C6-C7 15°; C8-C9-S10-H29 176°; C11-C12-C13-F14 -43°, 0.054

## CN(C(N)=O)[C@@H]1C[C@@H]2[C@H](S)C[C@H](C(F)(F)F)[C@@]21S

- 1: C1-N2-C3-N4 13°; N2-C3-N4-H22 35°; C1-N2-C6-C7 -5°; C8-C9-S10-H29 65°; C11-C12-C13-F14 71°, 0.000
- 2: C1-N2-C3-N4 -175°; N2-C3-N4-H22 -35°; C1-N2-C6-C7 4°; C8-C9-S10-H29 -62°; C11-C12-C13-F14 75°, 0.011
- 3: C1-N2-C3-N4 -176°; N2-C3-N4-H22 -35°; C1-N2-C6-C7 4°; C8-C9-S10-H29 66°; C11-C12-C13-F14 -43°, 0.012
- 4: C1-N2-C3-N4 -172°; N2-C3-N4-H22 -27°; C1-N2-C6-C7 7°; C8-C9-S10-H29 176°; C11-C12-C13-F14 76°, 0.048